# Bond lengths and angles, computed (gas phase, atoms numbered as in the SMILES, hydrogens last)

## O=S(=O)(c1ccccc1)N(Cc1nnnn1C(F)(F)F)C(F)F

bond	length (Å)
O1=S2	1.424
S2=O3	1.422
S2-C4	1.754
C4:C5	1.393
C5:C6	1.390
C6:C7	1.391
C7:C8	1.393
C8:C9	1.388
S2-N10	1.674
N10-C11	1.468
C11-C12	1.489
C12:N13	1.308
N13:N14	1.364
N14:N15	1.279
N15:N16	1.356
N16-C17	1.435
C17-F18	1.325
C17-F19	1.314
C17-F20	1.318
N10-C21	1.423
C21-F22	1.363
C21-F23	1.348
C9:C4	1.393
N16:C12	1.352
C5-H24	1.081
C6-H25	1.080
C7-H26	1.081
C8-H27	1.080
C9-H28	1.080
C11-H29	1.091
C11-H30	1.088
C21-H31	1.083

angle	value (degrees)
O1-S2-O3	122.3
O1-S2-C4	109.3
O1-S2-N10	105.2
O3-S2-C4	108.3
O3-S2-N10	105.1
C4-S2-N10	105.4
S2-C4-C5	119.1
S2-C4-C9	119.1
C5-C4-C9	121.8
C4-C5-C6	118.7
C5-C6-C7	120.1
C6-C7-C8	120.5
C7-C8-C9	120.1
C8-C9-C4	118.8

## O=S(=O)(c1ccccc1)c1ccc2ccccc2c1

bond	length (Å)
O1=S2	1.433
S2=O3	1.433
S2-C4	1.765
C4:C5	1.390
C5:C6	1.390
C6:C7	1.391
C7:C8	1.392
C8:C9	1.389
S2-C10	1.764
C10:C11	1.414
C11:C12	1.368
C12:C13	1.419
C13:C14	1.416
C14:C15	1.371
C15:C16	1.413
C16:C17	1.371
C17:C18	1.417
C18:C19	1.416
C9:C4	1.392
C19:C10	1.370
C18:C13	1.419
C5-H20	1.080
C6-H21	1.080
C7-H22	1.081
C8-H23	1.080
C9-H24	1.081
C11-H25	1.080
C12-H26	1.082
C14-H27	1.082
C15-H28	1.081
C16-H29	1.081
C17-H30	1.082
C19-H31	1.082

angle	value (degrees)
O1-S2-O3	121.4
O1-S2-C4	107.6
O1-S2-C10	107.7
O3-S2-C4	107.8
O3-S2-C10	107.7
C4-S2-C10	103.1
S2-C4-C5	119.3
S2-C4-C9	119.2
C5-C4-C9	121.5
C4-C5-C6	119.0
C5-C6-C7	120.0
C6-C7-C8	120.4
C7-C8-C9	120.0
C8-C9-C4	119.0

## O=S(=O)(c1ccccc1)c1cccc(/N=C\c2nnns2)c1

bond	length (Å)
O1=S2	1.432
S2=O3	1.432
S2-C4	1.765
C4:C5	1.392
C5:C6	1.389
C6:C7	1.393
C7:C8	1.391
C8:C9	1.391
S2-C10	1.769
C10:C11	1.387
C11:C12	1.393
C12:C13	1.388
C13:C14	1.397
C14-N15	1.409
N15=C16	1.273
C16-C17	1.475
C17:N18	1.318
N18:N19	1.350
N19:N20	1.282
N20:S21	1.671
C14:C22	1.391
C9:C4	1.391
C22:C10	1.391
S21:C17	1.700
C5-H23	1.081
C6-H24	1.080
C7-H25	1.080
C8-H26	1.080
C9-H27	1.081
C11-H28	1.080
C12-H29	1.080
C13-H30	1.081
C16-H31	1.085
C22-H32	1.082

angle	value (degrees)
O1-S2-O3	121.6
O1-S2-C4	108.7
O1-S2-C10	107.6
O3-S2-C4	107.8
O3-S2-C10	108.2
C4-S2-C10	101.0
S2-C4-C5	119.2
S2-C4-C9	119.1
C5-C4-C9	121.5
C4-C5-C6	119.0
C5-C6-C7	120.1
C6-C7-C8	120.4
C7-C8-C9	120.0
C8-C9-C4	119.0